# Geometry (computed, gas phase, Å, at the energy minimum)

38
C11H24N2O
H 0.815 2.978 -1.895
C -1.626 -0.214 2.192
H -2.061 0.753 1.942
H -2.040 -0.032 -1.505
N 0.477 -1.300 -2.702
C 1.504 -0.468 -0.141
H 1.780 0.223 -0.941
C -0.130 -0.282 1.877
H 2.741 -2.046 -0.916
H 1.458 -2.634 0.107
H 1.668 0.807 2.467
C -0.239 1.308 -0.124
H -0.619 -0.798 -0.131
H 0.469 0.627 3.742
H -2.568 1.661 -1.444
C -0.220 2.699 -2.081
H -0.874 3.449 -1.613
H -0.123 -2.455 1.795
H -1.103 1.731 0.406
O 0.734 -3.476 -2.153
H 0.148 -1.781 3.402
H 0.615 1.950 0.101
H -1.792 -0.382 3.257
H -0.079 -1.596 -3.485
H 0.383 -0.342 -2.382
C -1.836 0.968 -1.882
H 2.224 -0.288 0.660
N -0.469 1.360 -1.569
C 0.087 -0.112 0.350
C 1.692 -1.892 -0.653
H 0.206 1.797 2.454
C 0.906 -2.299 -1.887
C 0.370 -1.650 2.342
H 1.446 -1.757 2.215
H -2.171 -0.984 1.643
H -0.396 2.717 -3.156
H -1.975 0.958 -2.963
C 0.597 0.803 2.673
SMILES: CN(C)C[C@@H](CCC(N)=O)C(C)(C)C